Conformers (computed, gas phase, atoms numbered as in the SMILES, hydrogens last, machine-learned potential, ±0.4 kJ/mol):

**COc1ccc(COC(=O)CCCO)cc1**

conformer: shape, relative energy (kJ/mol)
1: C1-O2-C3-C4 -179°; C5-C6-C7-O8 -77°; C6-C7-O8-C9 -81°; C7-O8-C9-O10 -5°; O8-C9-C11-C12 167°; hydrogen bond O14-H···O10 1.87 Å, 0.0
2: C1-O2-C3-C4 -179°; C5-C6-C7-O8 -68°; C6-C7-O8-C9 -79°; C7-O8-C9-O10 -12°; O8-C9-C11-C12 -122°, 1.0
3: C1-O2-C3-C4 -178°; C5-C6-C7-O8 104°; C6-C7-O8-C9 -79°; C7-O8-C9-O10 -11°; O8-C9-C11-C12 -119°, 1.8
4: C1-O2-C3-C4 -179°; C5-C6-C7-O8 -89°; C6-C7-O8-C9 -179°; C7-O8-C9-O10 -1°; O8-C9-C11-C12 -165°; hydrogen bond O14-H···O10 2.20 Å, 2.2
5: C1-O2-C3-C4 0°; C5-C6-C7-O8 86°; C6-C7-O8-C9 -179°; C7-O8-C9-O10 1°; O8-C9-C11-C12 -139°; hydrogen bond O14-H···O10 1.86 Å, 4.3

**OCC[C@H]1Cc2n[nH]nc2CC[C@@H]1C(F)(F)F**

1: H18-O1-C2-C3 69°; O1-C2-C3-C4 172°; C2-C3-C4-C5 55°; C12-C13-C14-F15 172°, 0.0
2: H18-O1-C2-C3 61°; O1-C2-C3-C4 176°; C2-C3-C4-C5 156°; C12-C13-C14-F15 -68°, 1.5
3: H18-O1-C2-C3 -176°; O1-C2-C3-C4 -56°; C2-C3-C4-C5 -47°; C12-C13-C14-F15 49°, 4.7
4: H18-O1-C2-C3 -176°; O1-C2-C3-C4 63°; C2-C3-C4-C5 75°; C12-C13-C14-F15 -73°, 7.4
5: H18-O1-C2-C3 176°; O1-C2-C3-C4 55°; C2-C3-C4-C5 -78°; C12-C13-C14-F15 166°, 7.5

**O=C(O)[C@H](CO)Cc1ccco1**

1: O1-C2-O3-H13 -1°; O1-C2-C4-C5 -4°; C2-C4-C5-O6 63°; C4-C5-O6-H17 -69°; C2-C4-C7-C8 59°; hydrogen bond O6-H···O1 2.17 Å, 0.0
2: O1-C2-O3-H13 -1°; O1-C2-C4-C5 -4°; C2-C4-C5-O6 -177°; C4-C5-O6-H17 84°; C2-C4-C7-C8 68°, 4.2
3: O1-C2-O3-H13 -174°; O1-C2-C4-C5 -159°; C2-C4-C5-O6 -53°; C4-C5-O6-H17 -70°; C2-C4-C7-C8 61°; hydrogen bond O3-H···O6 1.77 Å, 5.3
4: O1-C2-O3-H13 0°; O1-C2-C4-C5 154°; C2-C4-C5-O6 74°; C4-C5-O6-H17 -66°; C2-C4-C7-C8 71°, 5.9
5: O1-C2-O3-H13 0°; O1-C2-C4-C5 121°; C2-C4-C5-O6 75°; C4-C5-O6-H17 -55°; C2-C4-C7-C8 -169°, 6.1

**COCO[C@H]1OCCCC[C@H]1Cl**

1: C1-O2-C3-O4 67°; O2-C3-O4-C5 66°; C3-O4-C5-O6 67°, 0.0
2: C1-O2-C3-O4 68°; O2-C3-O4-C5 69°; C3-O4-C5-O6 69°, 2.4
3: C1-O2-C3-O4 -66°; O2-C3-O4-C5 -92°; C3-O4-C5-O6 51°, 2.9
4: C1-O2-C3-O4 -65°; O2-C3-O4-C5 -64°; C3-O4-C5-O6 161°, 6.4

**COCO[C@H]1OCCCC[C@@H]1Cl**

1: C1-O2-C3-O4 65°; O2-C3-O4-C5 66°; C3-O4-C5-O6 71°, 0.0
2: C1-O2-C3-O4 -65°; O2-C3-O4-C5 -62°; C3-O4-C5-O6 98°, 4.9
3: C1-O2-C3-O4 -66°; O2-C3-O4-C5 -59°; C3-O4-C5-O6 99°, 10.2
4: C1-O2-C3-O4 69°; O2-C3-O4-C5 -179°; C3-O4-C5-O6 71°, 11.5
5: C1-O2-C3-O4 65°; O2-C3-O4-C5 68°; C3-O4-C5-O6 74°, 12.6

**O=C1N[C@H](CF)[C@@H]1c1ccc([N+](=O)[O-])cc1**

1: N3-C4-C5-F6 68°; C4-C7-C8-C9 -101°; C10-C11-N12-O13 -1°, 0.0
2: N3-C4-C5-F6 -47°; C4-C7-C8-C9 -107°; C10-C11-N12-O13 -1°, 6.0